# Conformers, computed (isolated molecules, atoms numbered as in the SMILES, hydrogens last, machine-learned potential, ±0.4 kJ/mol)

## CS(=O)(=O)CO[SiH2]C#N

conformer: shape | energy above the lowest (kJ/mol)
1: C1-S2-C5-O6 -68°; S2-C5-O6-Si7 -64°; C5-O6-Si7-C8 -145° | 0.00
2: C1-S2-C5-O6 -64°; S2-C5-O6-Si7 -58°; C5-O6-Si7-C8 96° | 0.68
3: C1-S2-C5-O6 66°; S2-C5-O6-Si7 71°; C5-O6-Si7-C8 31° | 3.07
4: C1-S2-C5-O6 -137°; S2-C5-O6-Si7 63°; C5-O6-Si7-C8 22° | 8.38

## CS(=O)(=O)CO[SiH2]C(F)F

1: C1-S2-C5-O6 -62°; S2-C5-O6-Si7 -72°; C5-O6-Si7-C8 96°; O6-Si7-C8-F9 34° | 0.00
2: C1-S2-C5-O6 -65°; S2-C5-O6-Si7 -64°; C5-O6-Si7-C8 -27°; O6-Si7-C8-F9 -155° | 4.81
3: C1-S2-C5-O6 66°; S2-C5-O6-Si7 69°; C5-O6-Si7-C8 142°; O6-Si7-C8-F9 -59° | 9.68
4: C1-S2-C5-O6 -167°; S2-C5-O6-Si7 74°; C5-O6-Si7-C8 -105°; O6-Si7-C8-F9 -175° | 18.07

## CS(=O)(=O)CO[SiH2]CN

1: C1-S2-C5-O6 -57°; S2-C5-O6-Si7 -78°; C5-O6-Si7-C8 120°; O6-Si7-C8-N9 -48°; Si7-C8-N9-H19 -169°; hydrogen bond N9-H···O4 2.23 Å | 0.00
2: C1-S2-C5-O6 62°; S2-C5-O6-Si7 78°; C5-O6-Si7-C8 20°; O6-Si7-C8-N9 52°; Si7-C8-N9-H19 -179° | 1.24
3: C1-S2-C5-O6 -79°; S2-C5-O6-Si7 98°; C5-O6-Si7-C8 -126°; O6-Si7-C8-N9 52°; Si7-C8-N9-H19 176° | 6.18
4: C1-S2-C5-O6 59°; S2-C5-O6-Si7 108°; C5-O6-Si7-C8 -118°; O6-Si7-C8-N9 73°; Si7-C8-N9-H19 67°; hydrogen bond N9-H···O4 2.15 Å | 9.59
5: C1-S2-C5-O6 -58°; S2-C5-O6-Si7 -70°; C5-O6-Si7-C8 -34°; O6-Si7-C8-N9 -63°; Si7-C8-N9-H19 60° | 11.96

## CS(=O)(=O)CO[SiH2]c1ccc(F)cc1

1: C1-S2-C5-O6 -61°; S2-C5-O6-Si7 -78°; C5-O6-Si7-C8 -31°; O6-Si7-C8-C9 -86° | 0.00
2: C1-S2-C5-O6 55°; S2-C5-O6-Si7 73°; C5-O6-Si7-C8 -107°; O6-Si7-C8-C9 99° | 2.19
3: C1-S2-C5-O6 58°; S2-C5-O6-Si7 131°; C5-O6-Si7-C8 -39°; O6-Si7-C8-C9 -47° | 5.68
4: C1-S2-C5-O6 62°; S2-C5-O6-Si7 76°; C5-O6-Si7-C8 147°; O6-Si7-C8-C9 -45° | 7.15
5: C1-S2-C5-O6 61°; S2-C5-O6-Si7 72°; C5-O6-Si7-C8 142°; O6-Si7-C8-C9 54° | 10.26